# Proton affinities (computed, isolated molecules, 298.15 K, from a machine-learned potential, ±0.6 kcal/mol)

## CC(=O)Oc1cccnc1N(C)C

ion formed	atom	proton affinity (kcal/mol)
CC(=O)Oc1ccc[nH+]c1N(C)C	N	231.2
CC(=O)Oc1cccnc1[NH+](C)C	N	229.8

## CC(=O)Oc1cccnc1OC(C)=O

ion formed	atom	proton affinity (kcal/mol)
CC(=O)Oc1ccc[nH+]c1OC(C)=O	N	224.2
CC(=O)Oc1ncccc1OC(C)=[OH+]	O	203.5

## CC(=O)Oc1cccnc1S

ion formed	atom	proton affinity (kcal/mol)
CC(=O)Oc1ccc[nH+]c1S	N	220.0
CC(=[OH+])Oc1cccnc1S	O	195.2
CC(=O)Oc1cccnc1[SH2+]	S	191.9

## CC(=O)Oc1ncccc1C#N

ion formed	atom	proton affinity (kcal/mol)
CC(=O)Oc1[nH+]cccc1C#N	N	213.5
CC(=O)Oc1ncccc1C#[NH+]	N	192.6

## CC(=O)Oc1ncccc1C(N)=O

ion formed	atom	proton affinity (kcal/mol)
CC(=O)Oc1[nH+]cccc1C(N)=O	N	219.9
CC(=O)Oc1ncccc1C(N)=[OH+]	O	215.4

## CC(=O)Oc1ncccc1Cc1ccccc1

ion formed	atom	proton affinity (kcal/mol)
CC(=O)Oc1[nH+]cccc1Cc1ccccc1	N	228.1

## CC(=O)Oc1ncccc1Cl

ion formed	atom	proton affinity (kcal/mol)
CC(=O)Oc1[nH+]cccc1Cl	N	219.8
CC(=[OH+])Oc1ncccc1Cl	O	195.6

## CC(=O)Oc1ncccc1F

ion formed	atom	proton affinity (kcal/mol)
CC(=O)Oc1[nH+]cccc1F	N	218.5
CC(=[OH+])Oc1ncccc1F	O	194.4